Conformers (calculated, isolated molecules, atoms numbered as in the SMILES, hydrogens last, machine-learned potential, ±0.1 kcal/mol):

**C1CCC[C@@]23CCCS[C@H]2CCN[C@H]3CC1**

conformer  shape                                                                                                                                          energy above the lowest (kcal/mol)
1          C4 on C5 axial; C14 on C5 equatorial; C11 on C10 equatorial; C4 on C5 axial; C6 on C5 equatorial; S9 on C10 equatorial; C15 on C14 equatorial  0.00
2          differs in other angles                                                                                                                        5.96
3          differs in other angles                                                                                                                        6.34
4          differs in other angles                                                                                                                        7.20

**C1CCC[C@@]23CCNC[C@@H]2CC[C@@H]3CC1**

conformer  shape                                                   energy above the lowest (kcal/mol)
1          C4 on C5 axial; C13 on C5 equatorial; C11 on C10 axial  0.00
2          differs in other angles                                 3.70
3          differs in other angles                                 6.34
4          differs in other angles                                 7.61

**C1CCC[C@@]23CCNC[C@@H]2CC[C@H]3CC1**

conformer  shape                                                   energy above the lowest (kcal/mol)
1          C4 on C5 axial; C13 on C5 equatorial; C11 on C10 axial  0.00
2          C4 on C5 axial; C13 on C5 equatorial; C11 on C10 axial  2.12
3          differs in other angles                                 4.12
4          differs in other angles                                 4.75
5          differs in other angles                                 6.63

**C1CCC[C@@]23CCNC[C@H]2CC[C@@H]3CC1**

conformer  shape                                                        energy above the lowest (kcal/mol)
1          C4 on C5 axial; C13 on C5 equatorial; C11 on C10 equatorial  0.00
2          differs in other angles                                      1.67
3          differs in other angles                                      2.65
4          differs in other angles                                      4.12
5          C4 on C5 axial; C13 on C5 equatorial; C11 on C10 equatorial  4.22